# Torsional energies (calculated, isolated molecules, the rest relaxed at each angle, atoms numbered as in the SMILES, hydrogens last, ±0.004 eV)

## C#CC[C@@H](C)N=O

C2-C3-C4-C5 angle (degrees): torsional energy (eV)
-120: 0.240
-60: 0.059
0: 0.151
60: 0.000
120: 0.127
180: 0.014

## C=C[C@@H](F)SC#N

C2-C3-S5-C6 angle (degrees): torsional energy (eV)
-120: 0.187
-60: 0.010
0: 0.077
60: 0.028
120: 0.082
180: 0.013

## N#CN1C[C@@H]1S

C4-C5-S6-H10 angle (degrees): torsional energy (eV)
-120: 0.040
-60: 0.063
0: 0.053
60: 0.064
120: 0.072
180: 0.029